Vibrations, computed (gas phase, harmonic)

C=C(C)/C=C/N(C)CCO, C8H15NO

Harmonic vibrations (cm^-1): 40, 54, 105, 121, 154, 203, 224, 239, 266, 310, 354, 367, 434, 453, 494, 520, 532, 608, 710, 818, 843, 877, 884, 890, 964, 975, 1005, 1045, 1066, 1078, 1097, 1118, 1151, 1213, 1236, 1255, 1320, 1346, 1363, 1373, 1379, 1407, 1417, 1442, 1447, 1461, 1489, 1491, 1502, 1507, 1517, 1528, 1660, 1696, 2986, 2988, 3014, 3032, 3092, 3096, 3096, 3106, 3131, 3142, 3144, 3180, 3185, 3235, 3778
Zero-point energy: 139.0 kcal/mol
Entropy at 298.15 K (vibrations below 60 cm^-1 counted as 60): 444.8 J/(mol K)
Rotational constants (GHz): 2.865, 0.549, 0.496

C#C[C@@]1([C@@H](C)c2cnccn2)CCC[C@@H](NO)C1, C14H19N3O

Harmonic vibrations (cm^-1): 26, 58, 66, 88, 103, 125, 140, 154, 214, 222, 238, 254, 275, 310, 317, 336, 367, 394, 416, 419, 449, 457, 505, 527, 545, 567, 582, 626, 641, 655, 682, 720, 786, 812, 848, 862, 867, 885, 917, 942, 954, 958, 972, 990, 999, 1032, 1033, 1042, 1075, 1083, 1090, 1104, 1108, 1141, 1178, 1191, 1192, 1200, 1212, 1249, 1263, 1296, 1306, 1308, 1323, 1333, 1346, 1359, 1368, 1380, 1388, 1395, 1417, 1424, 1437, 1487, 1491, 1495, 1504, 1509, 1511, 1513, 1524, 1579, 1623, 2162, 2994, 3023, 3038, 3042, 3047, 3048, 3069, 3086, 3094, 3101, 3114, 3119, 3128, 3175, 3193, 3201, 3459, 3470, 3839
Zero-point energy: 197.5 kcal/mol
Entropy at 298.15 K (vibrations below 60 cm^-1 counted as 60): 545.3 J/(mol K)
Rotational constants (GHz): 0.798, 0.265, 0.246

C#C[C@@]1([C@H](C)c2cnccn2)CCC[C@@H](NO)C1, C14H19N3O

Harmonic vibrations (cm^-1): 29, 53, 68, 87, 96, 121, 144, 169, 195, 218, 226, 260, 273, 300, 306, 310, 336, 361, 392, 416, 438, 454, 531, 551, 565, 600, 628, 641, 647, 670, 688, 696, 786, 815, 826, 844, 868, 875, 923, 937, 947, 959, 972, 991, 1007, 1026, 1033, 1045, 1055, 1072, 1079, 1106, 1112, 1128, 1138, 1185, 1193, 1200, 1227, 1239, 1256, 1290, 1302, 1323, 1346, 1351, 1363, 1365, 1370, 1382, 1389, 1397, 1415, 1420, 1436, 1468, 1485, 1490, 1496, 1503, 1505, 1512, 1515, 1579, 1623, 2160, 2998, 3013, 3029, 3035, 3046, 3047, 3053, 3079, 3090, 3093, 3098, 3122, 3134, 3174, 3192, 3201, 3458, 3473, 3839
Zero-point energy: 197.2 kcal/mol
Entropy at 298.15 K (vibrations below 60 cm^-1 counted as 60): 547.7 J/(mol K)
Rotational constants (GHz): 0.694, 0.287, 0.259

C#C[C@@H](O)C(c1nnon1)c1nnon1, C6H4N6O3

Harmonic vibrations (cm^-1): 36, 50, 70, 78, 83, 145, 163, 232, 282, 301, 335, 362, 418, 478, 561, 635, 662, 667, 674, 686, 698, 719, 728, 771, 825, 838, 917, 951, 953, 1018, 1051, 1054, 1074, 1083, 1122, 1242, 1274, 1312, 1329, 1333, 1355, 1450, 1458, 1465, 1588, 1607, 2176, 3088, 3104, 3458, 3766
Zero-point energy: 73.9 kcal/mol
Entropy at 298.15 K (vibrations below 60 cm^-1 counted as 60): 474.2 J/(mol K)
Rotational constants (GHz): 0.921, 0.521, 0.396

C[Si](C)(C)/C(O)=C/C(=O)CC(F)(F)F, C8H13F3O2Si

Harmonic vibrations (cm^-1): 17, 22, 54, 65, 85, 110, 146, 156, 163, 172, 179, 189, 194, 229, 236, 281, 324, 344, 386, 423, 518, 541, 552, 605, 621, 649, 684, 708, 714, 739, 772, 778, 816, 843, 867, 870, 872, 888, 918, 924, 972, 1087, 1160, 1184, 1231, 1290, 1290, 1292, 1298, 1312, 1370, 1380, 1437, 1456, 1461, 1462, 1468, 1469, 1470, 1479, 1616, 1670, 3030, 3032, 3032, 3084, 3112, 3115, 3116, 3117, 3122, 3123, 3156, 3225, 3290
Zero-point energy: 127.3 kcal/mol
Entropy at 298.15 K (vibrations below 60 cm^-1 counted as 60): 554.9 J/(mol K)
Rotational constants (GHz): 1.100, 0.281, 0.255

COC(=O)c1c[nH]c(C)n1, C6H8N2O2

Harmonic vibrations (cm^-1): 63, 69, 108, 128, 157, 200, 301, 302, 358, 386, 507, 550, 641, 690, 701, 774, 820, 829, 965, 968, 1035, 1051, 1070, 1107, 1186, 1189, 1228, 1271, 1373, 1381, 1423, 1437, 1478, 1495, 1497, 1507, 1508, 1595, 1609, 1768, 3047, 3063, 3111, 3143, 3163, 3178, 3293, 3671
Zero-point energy: 89.2 kcal/mol
Entropy at 298.15 K (vibrations below 60 cm^-1 counted as 60): 411.9 J/(mol K)
Rotational constants (GHz): 3.461, 0.783, 0.643